Reaction thermochemistry (calculated, gas phase, 298.15 K, from a machine-learned potential, ±3 kJ/mol)

| reaction | type | ΔH (kJ/mol) | ΔG (kJ/mol) |
| --- | --- | --- | --- |
| C=Cc1ccc(C(C)C)c(S)c1 + [H][H] = CCc1ccc(C(C)C)c(S)c1 | hydrogenation of the C=C bond | -118 | -82 |
| C=Cc1ccc(C(F)(F)F)cc1C + C=CC=C = Cc1cc(C(F)(F)F)ccc1C1CC=CCC1 | Diels-Alder reaction with 1,3-butadiene | -157 | -94 |
| C=Cc1ccc(C(F)(F)F)cc1N(C)C + C=CC=C = CN(C)c1cc(C(F)(F)F)ccc1C1CC=CCC1 | Diels-Alder reaction with 1,3-butadiene | -153 | -91 |
| C=Cc1ccc(C(N)=O)cc1N + O = C=Cc1ccc(C(=O)O)cc1N + N | hydrolysis of the C(=O)-N bond | 0 | 0 |
| C=Cc1ccc(C2CC2)c(C)c1 + [H][H] = C=Cc1ccc(CCC)c(C)c1 | opening of the three-membered ring with hydrogen | -150 | -117 |
| C=Cc1ccc(CC)cc1-c1ccccc1 + ClCl = C=Cc1ccc(CC)cc1-c1ccc(Cl)cc1 + Cl | chlorination of the aromatic ring | -124 | -121 |
| C=Cc1ccc(CN)c(OC)c1 + ClCl = C=Cc1ccc(CN)c(OCCl)c1 + Cl | chlorination of a saturated carbon | -125 | -122 |
| C=Cc1ccc(NC(C)=O)c(OC)c1 + ClCl = C=Cc1cc(Cl)c(NC(C)=O)c(OC)c1 + Cl | chlorination of the aromatic ring | -101 | -99 |